Calculated electron affinities of radicals (gas phase, 298.15 K, machine-learned potential, ±0.6 kcal/mol)

{"radical": "CSC1CC[C](C(N)=O)C(CN)C1", "anion": "CSC1CC[C-](C(N)=O)C(CN)C1", "electron_affinity_kcal_per_mol": 34.6}
{"radical": "CSC1CCC(C([NH])=O)C(CN)C1", "anion": "CSC1CCC(C([NH-])=O)C(CN)C1", "electron_affinity_kcal_per_mol": 73.1}
{"radical": "CSC1CC[C](C(N)=O)CC1C(C)C", "anion": "CSC1CC[C-](C(N)=O)CC1C(C)C", "electron_affinity_kcal_per_mol": 32.4}
{"radical": "CSC1CCC(C([NH])=O)CC1C(C)C", "anion": "CSC1CCC(C([NH-])=O)CC1C(C)C", "electron_affinity_kcal_per_mol": 69.6}
{"radical": "CSC1CC[C](C=O)C(C(F)(F)F)C1", "anion": "CSC1CC[C-](C=O)C(C(F)(F)F)C1", "electron_affinity_kcal_per_mol": 52.6}
{"radical": "CSC1CCC(C[NH])CC1C", "anion": "CSC1CCC(C[NH-])CC1C", "electron_affinity_kcal_per_mol": 24.1}
{"radical": "CSC1CCC(Cc2ccccc2)CC1[S]", "anion": "CSC1CCC(Cc2ccccc2)CC1[S-]", "electron_affinity_kcal_per_mol": 54.1}
{"radical": "CSC1CCC(F)C([S])C1", "anion": "CSC1CCC(F)C([S-])C1", "electron_affinity_kcal_per_mol": 59.3}
{"radical": "CSC1CCC([NH])C(C=O)C1", "anion": "CSC1CCC([NH-])C(C=O)C1", "electron_affinity_kcal_per_mol": 33.9}
{"radical": "CSC1CCC(N)[C](C=O)C1", "anion": "CSC1CCC(N)[C-](C=O)C1", "electron_affinity_kcal_per_mol": 47.0}